Conformers (computed, gas phase, atoms numbered as in the SMILES, hydrogens last, machine-learned potential, ±0.1 kcal/mol)

C[C@@H]1[C@@H]2[C@@H](C[C@@H]2[Si](C)(C)CN)N[C@@H]1C(=O)NC(F)(F)F

| conformer | shape | energy above the lowest (kcal/mol) |
| --- | --- | --- |
| 1 | C5-C6-Si7-C8 -169°; C6-Si7-C10-N11 -66°; Si7-C10-N11-H38 -65°; N12-C13-C14-O15 167°; C13-C14-N16-C17 -171° | 0.00 |
| 2 | C5-C6-Si7-C8 -46°; C6-Si7-C10-N11 -47°; Si7-C10-N11-H38 -176°; N12-C13-C14-O15 168°; C13-C14-N16-C17 -171° | 0.02 |
| 3 | C5-C6-Si7-C8 -47°; C6-Si7-C10-N11 175°; Si7-C10-N11-H38 -66°; N12-C13-C14-O15 167°; C13-C14-N16-C17 -171° | 0.20 |
| 4 | C5-C6-Si7-C8 70°; C6-Si7-C10-N11 177°; Si7-C10-N11-H38 -175°; N12-C13-C14-O15 168°; C13-C14-N16-C17 -171° | 0.43 |
| 5 | C5-C6-Si7-C8 70°; C6-Si7-C10-N11 70°; Si7-C10-N11-H38 -67°; N12-C13-C14-O15 167°; C13-C14-N16-C17 -170° | 1.09 |

C[C@@H]1[C@@H]2[C@H](C[C@H]2[Si](C)(C)CN)N[C@H]1C(=O)NC(F)(F)F

| conformer | shape | energy above the lowest (kcal/mol) |
| --- | --- | --- |
| 1 | C5-C6-Si7-C8 -68°; C6-Si7-C10-N11 175°; Si7-C10-N11-H38 -65°; N12-C13-C14-O15 177°; C13-C14-N16-C17 -179°; hydrogen bond N16-H···N12 2.08 Å | 0.00 |
| 2 | C5-C6-Si7-C8 47°; C6-Si7-C10-N11 173°; Si7-C10-N11-H38 -66°; N12-C13-C14-O15 174°; C13-C14-N16-C17 179°; hydrogen bond N16-H···N12 2.08 Å | 0.14 |
| 3 | C5-C6-Si7-C8 172°; C6-Si7-C10-N11 63°; Si7-C10-N11-H38 59°; N12-C13-C14-O15 176°; C13-C14-N16-C17 -180°; hydrogen bond N16-H···N12 2.08 Å | 1.51 |
| 4 | C5-C6-Si7-C8 52°; C6-Si7-C10-N11 -179°; Si7-C10-N11-H38 -58°; N12-C13-C14-O15 173°; C13-C14-N16-C17 178°; hydrogen bond N16-H···N12 2.08 Å | 1.56 |
| 5 | C5-C6-Si7-C8 -51°; C6-Si7-C10-N11 -47°; Si7-C10-N11-H38 -179°; N12-C13-C14-O15 15°; C13-C14-N16-C17 -177°; hydrogen bond N12-H···O15 2.26 Å | 2.67 |

C[C@@H]1[C@@H]2CCN[C@@H]2C[C@@H]1C(=O)Nc1cccc2nnccc12

| conformer | shape | energy above the lowest (kcal/mol) |
| --- | --- | --- |
| 1 | C8-C9-C10-O11 155°; C9-C10-N12-C13 -174°; C10-N12-C13-C14 13°; hydrogen bond N12-H···N6 1.94 Å | 0.00 |
| 2 | C8-C9-C10-O11 162°; C9-C10-N12-C13 -172°; C10-N12-C13-C14 122°; hydrogen bond N12-H···N6 1.92 Å | 1.46 |

C[C@@H]1[C@@H]2CCN[C@H]2C[C@@H]1C(=O)Nc1cccc2nnccc12

| conformer | shape | energy above the lowest (kcal/mol) |
| --- | --- | --- |
| 1 | C8-C9-C10-O11 -30°; C9-C10-N12-C13 173°; C10-N12-C13-C14 -9° | 0.00 |
| 2 | C8-C9-C10-O11 -29°; C9-C10-N12-C13 173°; C10-N12-C13-C14 19° | 0.03 |
| 3 | C8-C9-C10-O11 -30°; C9-C10-N12-C13 174°; C10-N12-C13-C14 -10° | 0.97 |
| 4 | C8-C9-C10-O11 154°; C9-C10-N12-C13 -173°; C10-N12-C13-C14 3° | 1.38 |

C[C@@H]1[C@@H]2CCN[C@H]2C[C@H]1C(=O)Nc1cccc2nnccc12

| conformer | shape | energy above the lowest (kcal/mol) |
| --- | --- | --- |
| 1 | C8-C9-C10-O11 34°; C9-C10-N12-C13 -172°; C10-N12-C13-C14 -8° | 0.00 |
| 2 | C8-C9-C10-O11 88°; C9-C10-N12-C13 174°; C10-N12-C13-C14 -2° | 0.01 |
| 3 | C8-C9-C10-O11 31°; C9-C10-N12-C13 -173°; C10-N12-C13-C14 -22° | 0.06 |
| 4 | C8-C9-C10-O11 100°; C9-C10-N12-C13 174°; C10-N12-C13-C14 17° | 0.07 |
| 5 | C8-C9-C10-O11 135°; C9-C10-N12-C13 -177°; C10-N12-C13-C14 3° | 0.18 |

C[C@@H]1[C@@H](C(=O)Nc2cocn2)C[C@@]2(B(O)O)SCC[C@@H]12

| conformer | shape | energy above the lowest (kcal/mol) |
| --- | --- | --- |
| 1 | C2-C3-C4-O5 51°; C3-C4-N6-C7 -179°; C4-N6-C7-C8 0°; C12-C13-B14-O15 -30°; C13-B14-O15-H31 -178° | 0.00 |
| 2 | C2-C3-C4-O5 61°; C3-C4-N6-C7 178°; C4-N6-C7-C8 1°; C12-C13-B14-O15 152°; C13-B14-O15-H31 -8° | 2.11 |
| 3 | C2-C3-C4-O5 58°; C3-C4-N6-C7 179°; C4-N6-C7-C8 1°; C12-C13-B14-O15 -138°; C13-B14-O15-H31 -174° | 6.08 |
| 4 | C2-C3-C4-O5 61°; C3-C4-N6-C7 179°; C4-N6-C7-C8 1°; C12-C13-B14-O15 -142°; C13-B14-O15-H31 -2° | 6.59 |